# Conformers (computed, gas phase, atoms numbered as in the SMILES, hydrogens last, ±0.1 kcal/mol)

## CC#CC[C@H](N)C(F)F

conformer: shape | energy above the lowest (kcal/mol)
1: C3-C4-C5-N6 61°; C4-C5-N6-H16 -56°; C4-C5-C7-F8 -61° | 0.00
2: C3-C4-C5-N6 -63°; C4-C5-N6-H16 171°; C4-C5-C7-F8 -61° | 0.16
3: C3-C4-C5-N6 -176°; C4-C5-N6-H16 177°; C4-C5-C7-F8 -178° | 0.28
4: C3-C4-C5-N6 61°; C4-C5-N6-H16 53°; C4-C5-C7-F8 -61° | 1.92
5: C3-C4-C5-N6 -65°; C4-C5-N6-H16 46°; C4-C5-C7-F8 48° | 2.34

18
CC#CC[C@H](N)C(F)F conformer 1, 0.00 kcal/mol
C -2.6752 0.5059 -1.8048
C -1.2865 0.5046 -1.3527
C -0.1332 0.5252 -0.9982
C 1.2547 0.5179 -0.5301
C 1.4404 -0.3626 0.7057
N 1.0904 -1.7339 0.3894
C 0.6526 0.1892 1.8768
F 1.0949 1.4356 2.1956
F 0.8597 -0.5940 2.9724
H -2.8781 1.3875 -2.4094
H -2.8871 -0.3754 -2.4069
H -3.3582 0.5123 -0.9574
H 1.9023 0.1304 -1.3156
H 1.5728 1.5348 -0.3031
H 2.4915 -0.3280 0.9987
H 0.1447 -1.7770 0.0286
H 1.1348 -2.3132 1.2165
H -0.4205 0.2409 1.6943

18
CC#CC[C@H](N)C(F)F conformer 2, 0.16 kcal/mol
C -0.0661 1.7759 -3.1370
C -0.3945 1.0603 -1.9074
C -0.6876 0.4738 -0.8946
C -0.9851 -0.2441 0.3437
C 0.2664 -0.4035 1.2048
N 1.2498 -1.2004 0.4916
C -0.0747 -1.1454 2.4736
F -0.9870 -0.4478 3.1999
F 1.0408 -1.2590 3.2451
H -0.7886 1.5481 -3.9182
H -0.0722 2.8513 -2.9707
H 0.9215 1.4933 -3.4964
H -1.7478 0.2894 0.9093
H -1.3743 -1.2361 0.1045
H 0.6218 0.5902 1.5018
H 2.1327 -1.1992 0.9837
H 1.4069 -0.8001 -0.4243
H -0.4621 -2.1467 2.2907

18
CC#CC[C@H](N)C(F)F conformer 3, 0.28 kcal/mol
C 2.0533 -0.1808 2.8673
C 0.9217 -0.0240 1.9575
C -0.0227 0.1093 1.2188
C -1.1371 0.2838 0.2883
C -0.6771 0.5156 -1.1514
N -1.8340 0.7825 -1.9855
C 0.1557 -0.6542 -1.6412
F 0.5987 -0.4002 -2.9037
F -0.6175 -1.7744 -1.7151
H 1.8400 0.2849 3.8274
H 2.2683 -1.2336 3.0392
H 2.9459 0.2861 2.4553
H -1.7411 1.1415 0.5803
H -1.7869 -0.5933 0.3171
H -0.0244 1.3898 -1.1737
H -1.5412 0.9886 -2.9316
H -2.4174 -0.0439 -2.0354
H 1.0158 -0.8777 -1.0137

18
CC#CC[C@H](N)C(F)F conformer 4, 1.92 kcal/mol
C -1.0333 1.1885 -2.9399
C -0.8887 0.3554 -1.7497
C -0.7738 -0.3258 -0.7613
C -0.6093 -1.1554 0.4324
C 0.3580 -0.5690 1.4615
N -0.1175 0.7188 1.9372
C 1.7197 -0.3444 0.8482
F 2.2408 -1.5273 0.4289
F 2.5649 0.1453 1.7993
H -1.1742 0.5745 -3.8272
H -1.8910 1.8514 -2.8435
H -0.1466 1.8018 -3.0888
H -0.2537 -2.1449 0.1455
H -1.5774 -1.2960 0.9174
H 0.4949 -1.3158 2.2530
H -1.0686 0.6456 2.2701
H 0.4536 1.0458 2.7042
H 1.7023 0.3516 0.0127

## COC(=O)C[C@](N)(O)[C@@H]1CO1

1: C1-O2-C3-O4 1°; O2-C3-C5-C6 -165°; C3-C5-C6-N7 63°; C5-C6-N7-H17 -69°; C5-C6-O8-H19 60°; hydrogen bond O8-H···O4 2.09 Å | 0.00
2: C1-O2-C3-O4 4°; O2-C3-C5-C6 118°; C3-C5-C6-N7 179°; C5-C6-N7-H17 180°; C5-C6-O8-H19 -38°; hydrogen bond O8-H···O4 1.96 Å | 0.07
3: C1-O2-C3-O4 1°; O2-C3-C5-C6 120°; C3-C5-C6-N7 69°; C5-C6-N7-H17 -50°; C5-C6-O8-H19 -76°; hydrogen bond N7-H···O4 2.17 Å; hydrogen bond O8-H···O11 2.18 Å | 0.24
4: C1-O2-C3-O4 1°; O2-C3-C5-C6 -166°; C3-C5-C6-N7 65°; C5-C6-N7-H17 -65°; C5-C6-O8-H19 55°; hydrogen bond O8-H···O4 2.05 Å | 0.52
5: C1-O2-C3-O4 0°; O2-C3-C5-C6 143°; C3-C5-C6-N7 65°; C5-C6-N7-H17 -60°; C5-C6-O8-H19 179°; hydrogen bond N7-H···O4 2.16 Å | 1.28

## C=C[C@H](OC/C=C/c1ccncc1)C(=O)OC

1: C1-C2-C3-O4 -132°; C2-C3-O4-C5 163°; C3-O4-C5-C6 67°; O4-C5-C6-C7 -117°; C6-C7-C8-C9 -18° | 0.00
2: C1-C2-C3-O4 -133°; C2-C3-O4-C5 167°; C3-O4-C5-C6 76°; O4-C5-C6-C7 -113°; C6-C7-C8-C9 24° | 0.59
3: C1-C2-C3-O4 -132°; C2-C3-O4-C5 167°; C3-O4-C5-C6 75°; O4-C5-C6-C7 -110°; C6-C7-C8-C9 -149° | 0.63
4: C1-C2-C3-O4 -1°; C2-C3-O4-C5 165°; C3-O4-C5-C6 176°; O4-C5-C6-C7 -7°; C6-C7-C8-C9 -18° | 0.99
5: C1-C2-C3-O4 -3°; C2-C3-O4-C5 165°; C3-O4-C5-C6 173°; O4-C5-C6-C7 -7°; C6-C7-C8-C9 166° | 1.36

## C=C[C@H](OC(=O)CC(=O)OC)OC(F)(F)F

1: C1-C2-C3-O4 -18°; C2-C3-O4-C5 124°; C3-O4-C5-O6 -2°; O4-C5-C7-C8 71°; C5-C7-C8-O9 5° | 0.00
2: C1-C2-C3-O4 -16°; C2-C3-O4-C5 120°; C3-O4-C5-O6 -3°; O4-C5-C7-C8 74°; C5-C7-C8-O9 0° | 0.01
3: C1-C2-C3-O4 -111°; C2-C3-O4-C5 97°; C3-O4-C5-O6 -3°; O4-C5-C7-C8 -50°; C5-C7-C8-O9 129° | 0.84
4: C1-C2-C3-O4 -12°; C2-C3-O4-C5 130°; C3-O4-C5-O6 -6°; O4-C5-C7-C8 173°; C5-C7-C8-O9 -94° | 1.32
5: C1-C2-C3-O4 -110°; C2-C3-O4-C5 92°; C3-O4-C5-O6 -4°; O4-C5-C7-C8 -76°; C5-C7-C8-O9 -19° | 1.47